Computed bonds broken and formed (isolated molecules, 298.15 K, bond dissociation enthalpies in kcal/mol, machine-learned potential, ±0.8 kcal/mol):

Cc1ncncn1 + hydrogen bromide (Br) -> Cc1ncnc(Br)n1 + hydrogen ([H][H])
Broken: C-H in Cc1ncncn1 107.8, Br-H in hydrogen bromide (Br) 87.2
Formed: C-Br in Cc1ncnc(Br)n1 76.9, H-H in hydrogen ([H][H]) 104.1
ΔH = 195.0 - 181.0 = 14.0 kcal/mol

Cc1ncnnc1S(=O)(=O)c1ccncc1OCCC=O + chloromethane (CCl) -> methane (C) + Cc1ncnnc1S(=O)(=O)c1ccncc1OC(Cl)CC=O
Broken: H-C in Cc1ncnnc1S(=O)(=O)c1ccncc1OCCC=O 97.8, C-Cl in chloromethane (CCl) 83.6
Formed: H-C in methane (C) 104.7, C-Cl in Cc1ncnnc1S(=O)(=O)c1ccncc1OC(Cl)CC=O 80.5
ΔH = 181.4 - 185.2 = -3.8 kcal/mol

Cc1ncsc1C=C(C#N)c1cccc2cnnc(C(C)C)c12 + chloromethane (CCl) -> Cc1ncsc1C=C(C#N)c1cccc2cnnc(C)c12 + CC(C)Cl
Broken: C-C in Cc1ncsc1C=C(C#N)c1cccc2cnnc(C(C)C)c12 91.3, C-Cl in chloromethane (CCl) 83.6
Formed: C-C in Cc1ncsc1C=C(C#N)c1cccc2cnnc(C)c12 95.0, C-Cl in CC(C)Cl 85.3
ΔH = 174.9 - 180.3 = -5.4 kcal/mol